Enthalpies of homolysis, computed (gas phase, 298.15 K, ±2 kJ/mol)

O=CCC(O)c1ccc(Cl)cc1

| bond | radicals formed | enthalpy of homolysis (kJ/mol) |
| --- | --- | --- |
| C-H | O=CCC(O)c1c[c]c(Cl)cc1 + [H] | 478 |
| C-H | O=CCC(O)c1[c]cc(Cl)cc1 + [H] | 470 |
| O-H | [O]C(CC=O)c1ccc(Cl)cc1 + [H] | 455 |
| C-C | O=CC[CH]O + Clc1cc[c]cc1 | 417 |
| C-Cl | O=CCC(O)c1cc[c]cc1 + [Cl] | 407 |
| C-H | O=C[CH]C(O)c1ccc(Cl)cc1 + [H] | 391 |
| C-H | O=[C]CC(O)c1ccc(Cl)cc1 + [H] | 377 |
| C-C | [CH]=O + [CH2]C(O)c1ccc(Cl)cc1 | 362 |
| C-O | O=CC[CH]c1ccc(Cl)cc1 + [OH] | 356 |
| C-H | O=CC[C](O)c1ccc(Cl)cc1 + [H] | 349 |
| C-C | [CH2]C=O + O[CH]c1ccc(Cl)cc1 | 291 |

C#CC(C)Cl

| bond | radicals formed | enthalpy of homolysis (kJ/mol) |
| --- | --- | --- |
| C-H | [C]#CC(C)Cl + [H] | 559 |
| C-C | [C]#C + C[CH]Cl | 498 |
| C-H | C#CC([CH2])Cl + [H] | 428 |
| C-H | C#C[C](C)Cl + [H] | 359 |
| C-C | C#C[CH]Cl + [CH3] | 328 |
| C-Cl | C#C[CH]C + [Cl] | 295 |